Calculated isomers of C11H18N2O3S3 (gas phase, 298.15 K, ±0.3 kcal/mol)

isomer                                       relative enthalpy (kcal/mol)
CSC1(C(=O)O[C@@H]2CN[C@@H](C(C)=O)N2)CSCSC1  0.5
CSC1(C(=O)O[C@@H]2CN[C@H](C(C)=O)N2)CSCSC1   0.0